Computed bond lengths and angles (isolated molecules, atoms numbered as in the SMILES, hydrogens last)

C=C(/C=C\CC)C1CCC1

bond    length (Å)
C1=C2   1.338
C2-C3   1.474
C3=C4   1.340
C4-C5   1.497
C5-C6   1.526
C2-C7   1.497
C7-C8   1.543
C8-C9   1.545
C9-C10  1.544
C10-C7  1.552

angle      value (degrees)
C1-C2-C3   122.8
C1-C2-C7   122.8
C3-C2-C7   114.4
C2-C3-C4   127.2
C3-C4-C5   127.6
C4-C5-C6   111.3
C2-C7-C8   121.5
C2-C7-C10  118.3
C8-C7-C10  88.1
C7-C8-C9   88.1
C8-C9-C10  88.3
C9-C10-C7  87.8

C=C(/C=C/CC)CC

bond   length (Å)
C1=C2  1.341
C2-C3  1.464
C3=C4  1.339
C4-C5  1.496
C5-C6  1.527
C2-C7  1.506
C7-C8  1.520

angle     value (degrees)
C1-C2-C3  119.1
C1-C2-C7  123.0
C3-C2-C7  118.0
C2-C3-C4  125.9
C3-C4-C5  124.2
C4-C5-C6  112.0
C2-C7-C8  115.5

C=C(/C=C\CC)CC(=O)O

bond    length (Å)
C1=C2   1.335
C2-C3   1.475
C3=C4   1.338
C4-C5   1.496
C5-C6   1.527
C2-C7   1.502
C7-C8   1.509
C8=O9   1.202
C8-O10  1.350

angle      value (degrees)
C1-C2-C3   123.1
C1-C2-C7   121.4
C3-C2-C7   115.5
C2-C3-C4   126.1
C3-C4-C5   127.0
C4-C5-C6   110.9
C2-C7-C8   112.1
C7-C8-O9   126.1
C7-C8-O10  111.3
O9-C8-O10  122.6

C=C(/C=C/CC)CCl

bond    length (Å)
C1=C2   1.341
C2-C3   1.461
C3=C4   1.338
C4-C5   1.495
C5-C6   1.527
C2-C7   1.495
C7-Cl8  1.798

angle      value (degrees)
C1-C2-C3   121.0
C1-C2-C7   119.4
C3-C2-C7   119.6
C2-C3-C4   125.7
C3-C4-C5   124.2
C4-C5-C6   111.8
C2-C7-Cl8  112.0